Calculated conformers of O=C(/C=C(\O)CCO)CCF (isolated molecules, atoms numbered as in the SMILES, hydrogens last, ±0.004 eV):

| conformer | shape | energy above the lowest (eV) |
| --- | --- | --- |
| 1 | O1-C2-C3-C4 1°; C3-C4-O5-H13 0°; C3-C4-C6-C7 122°; C4-C6-C7-O8 74°; C6-C7-O8-H18 -54°; hydrogen bond O5-H···O1 1.64 Å | 0.000 |
| 2 | O1-C2-C3-C4 -1°; C3-C4-O5-H13 0°; C3-C4-C6-C7 -125°; C4-C6-C7-O8 -74°; C6-C7-O8-H18 54°; hydrogen bond O5-H···O1 1.62 Å | 0.001 |
| 3 | O1-C2-C3-C4 -1°; C3-C4-O5-H13 -1°; C3-C4-C6-C7 -105°; C4-C6-C7-O8 67°; C6-C7-O8-H18 -62°; hydrogen bond O5-H···O1 1.66 Å | 0.019 |
| 4 | O1-C2-C3-C4 1°; C3-C4-O5-H13 0°; C3-C4-C6-C7 -120°; C4-C6-C7-O8 65°; C6-C7-O8-H18 -172°; hydrogen bond O5-H···O1 1.66 Å | 0.039 |
| 5 | O1-C2-C3-C4 0°; C3-C4-O5-H13 0°; C3-C4-C6-C7 -119°; C4-C6-C7-O8 178°; C6-C7-O8-H18 176°; hydrogen bond O5-H···O1 1.66 Å | 0.058 |